## Geometry (calculated, isolated molecules, Å, at the energy minimum)

24
C6H9N5O4
H 3.561 -0.162 1.411
C -0.330 0.561 0.612
N 0.263 1.682 2.328
H -1.388 2.625 -0.983
C 2.975 -1.075 1.416
C -2.924 -0.421 -1.589
H 2.721 -1.361 2.431
C -1.942 1.903 -1.579
H -2.890 2.354 -1.867
N 3.792 -2.160 0.814
H -3.897 -0.045 -1.900
N 1.212 0.850 2.155
N 0.877 0.101 1.055
O 3.582 -3.292 1.214
H -3.071 -1.320 -0.996
C -2.208 0.640 -0.794
O 4.594 -1.833 -0.043
H -1.380 1.670 -2.482
N -0.722 1.541 1.386
O -0.926 0.031 -0.419
H -2.350 -0.677 -2.478
H -2.733 0.865 0.133
C 1.725 -0.917 0.572
O 1.460 -1.562 -0.396
SMILES: CC(C)Oc1nnnn1C(=O)C[N+](=O)[O-]

34
C12H14FN5OS
H -2.011 -1.145 -1.612
H 0.039 0.685 2.644
H 0.199 -3.755 0.340
H 0.854 0.600 -1.551
H 1.830 2.814 -2.554
N -0.721 -1.520 -0.321
S 1.006 -1.937 1.621
C -1.119 -3.659 2.041
H -1.789 -2.923 1.605
C 0.452 2.582 1.730
N -1.776 3.486 -4.250
C 0.400 0.490 0.536
C -0.241 3.160 -2.801
H -1.056 -3.489 3.115
C 0.859 2.548 -0.669
C 0.281 1.204 1.728
O -1.378 -0.581 -1.161
F 0.820 4.563 0.539
N -0.599 3.971 -3.770
C 0.263 -3.585 1.414
H -1.543 -4.651 1.874
C 0.713 3.226 0.534
H 0.828 -5.583 1.950
H -1.247 1.417 -2.058
C 1.011 3.258 -1.986
H 0.357 3.163 2.635
H 1.357 -4.368 3.111
H 2.207 -4.544 1.570
C 0.734 1.164 -0.634
C 0.111 -0.959 0.480
H 1.241 4.311 -1.849
N -1.179 2.204 -2.690
C 1.230 -4.576 2.048
N -2.134 2.427 -3.609
SMILES: CC(C)S/C(=N/O)c1ccc(F)c(Cc2nnn[nH]2)c1

37
C10H19N5O2S
C -3.413 0.182 -2.201
H 1.305 -1.746 2.036
N -3.091 0.722 -1.012
C 1.464 3.481 1.269
O -2.832 -0.744 -2.733
H -2.474 -1.716 -0.604
H 0.026 -2.221 -0.674
H -1.944 0.819 0.687
H 3.328 2.833 -0.686
N 1.027 -3.657 1.274
O -4.475 0.802 -2.754
C 0.122 -1.630 0.245
H 0.871 2.435 -0.515
H -0.836 -0.083 -1.830
H -3.668 1.460 -0.654
N 3.553 -1.794 -0.175
N -2.315 -1.150 0.224
H 1.727 -4.046 1.892
H -1.437 -2.742 1.248
C -1.210 -1.710 0.995
C 2.947 1.989 -0.108
H -1.130 -1.153 1.934
H -4.628 0.354 -3.593
C 1.524 2.275 0.344
H 2.035 3.295 2.180
C 1.266 -2.236 1.062
H 3.595 1.842 0.756
H 0.439 3.715 1.549
H 3.014 1.096 -0.728
H 1.240 -0.159 -0.873
H 1.899 4.348 0.773
S 0.800 0.859 1.231
C 0.380 -0.184 -0.204
C 2.558 -1.965 0.391
C -2.011 0.204 -0.210
H 1.099 -4.157 0.396
N -0.753 0.380 -0.929
SMILES: CC(C)S[C@@H]1N[C@@H](NC(=O)O)NC[C@@H]1[C@@H](N)C#N

37
C10H19N5O2S
H 4.363 1.078 -0.452
C 0.702 -3.578 1.141
H -2.466 1.224 -1.815
H -1.897 0.724 0.826
H -1.071 2.984 0.863
C 2.380 1.333 -0.024
H 1.058 -3.903 -0.943
H -1.389 -4.150 -0.539
C -0.944 -3.172 -0.732
O -3.269 3.182 0.514
H -4.739 3.536 -1.190
H 1.864 0.149 1.639
C 0.519 -3.189 -0.318
H -0.195 1.190 2.294
C 1.302 0.653 0.851
N 1.756 1.594 -2.572
N 3.658 0.644 0.130
O -4.145 2.865 -1.543
N -0.629 0.161 -0.700
H 0.254 -4.556 1.321
C -1.368 1.196 -0.017
C 0.377 1.685 1.493
C -3.244 2.630 -0.567
H -1.502 -2.426 -0.168
N -0.491 2.250 0.469
S 1.381 -1.637 -0.737
H 3.565 -0.319 -0.174
C 0.408 -0.403 0.165
H 1.755 -3.620 1.408
N -2.324 1.725 -0.955
C 1.992 1.485 -1.444
H -0.184 0.569 -1.517
H 0.208 -2.867 1.804
H -0.104 -0.931 0.974
H 0.960 2.482 1.951
H 2.509 2.349 0.351
H -1.051 -2.935 -1.788
SMILES: CC(C)S[C@@H]1N[C@H](NC(=O)O)NC[C@@H]1[C@@H](N)C#N